# Computed electron affinities of radicals (gas phase, 298.15 K, ±3 kJ/mol)

radical                               anion                                  electron affinity (kJ/mol)
[CH2]C(=O)c1ccc2c(C(F)(F)F)c[nH]c2c1  [CH2-]C(=O)c1ccc2c(C(F)(F)F)c[nH]c2c1  215.3
CC(=O)c1ccc2c(c1)[N]C=C2C(F)(F)F      CC(=O)c1ccc2c(C(F)(F)F)c[n-]c2c1       339.2